Reaction thermochemistry (calculated, gas phase, 298.15 K, ±0.6 kcal/mol):

| reaction | reaction enthalpy (kcal/mol) | Gibbs energy of reaction (kcal/mol) | log10 K |
| --- | --- | --- | --- |
| CC(S)CC(N)=O + chlorine (ClCl) → CC(S)C(Cl)C(N)=O + hydrogen chloride (Cl) | -28.4 | -27.4 | 20.1 |
| CC(S)CC(N)=O + chlorine (ClCl) → CC(S)(Cl)CC(N)=O + hydrogen chloride (Cl) | -28.6 | -27.0 | 19.8 |